Tautomeric equilibria (calculated, gas phase, 298.15 K, ±0.6 kcal/mol):

tautomer A: tautomer B, ΔH (A to B) (kcal/mol), ΔG (A to B) (kcal/mol)
- O=C(O)COC(=O)c1cccc(CO)c1: O=C(OC=C(O)O)c1cccc(CO)c1, 24.4, 24.7
- COC(=O)CN=[N+]=[N-]: COC(O)=CN=[N+]=[N-], 22.4, 22.7
- CC(=O)NC1CNCC1[Si](C)(C)C: C=C(O)NC1CNCC1[Si](C)(C)C, 25.2, 25.7
- CC(=O)NC1CNCC1[Si](C)(C)C: CC(O)=NC1CNCC1[Si](C)(C)C, 13.8, 13.8
- CN(C)CC(=O)N(C)CO: CN(C)C=C(O)N(C)CO, 21.1, 20.9
- Nc1ncc(F)[nH]1: N=c1[nH]cc(F)[nH]1, 10.4, 10.4
- Nc1ncc(F)[nH]1: Nc1nc(F)c[nH]1, -4.8, -4.8
- O=C(COC(F)(F)F)OC(=O)CB(O)O: O=C(COC(F)(F)F)OC(O)=CB(O)O, 12.4, 12.8
- O=C(COC(F)(F)F)OC(=O)CB(O)O: O=C(CB(O)O)OC(O)=COC(F)(F)F, 16.1, 16.5
- O=C(COC(F)(F)F)OC(=O)CB(O)O: OB(O)C=C(O)OC(O)=COC(F)(F)F, 33.0, 33.4